Electron affinities of radicals, calculated (gas phase, 298.15 K, ±0.02 eV):

radical,anion,electron affinity (eV)
OB(O)C1=C[N]C=C1,OB(O)c1cc[n-]c1,2.237
[O]B(O)c1cc[nH]c1,[O-]B(O)c1cc[nH]c1,2.975
[C]#CCOCOCC=C,[C-]#CCOCOCC=C,3.230